**Computed reaction energies (isolated molecules, 298.15 K, from a machine-learned potential, ±0.6 kcal/mol)**

reaction,type,ΔH (kcal/mol),ΔG (kcal/mol)
C#CC(=CC(C)=O)C1CC1 + Cl → C#CC(Cl)(CC(C)=O)C1CC1,addition of hydrogen chloride to the C=C bond,-7.3,3.9
C#CC(=CC(C)=O)C1CC1 + [H][H] → C#CC(=CC(C)O)C1CC1,hydrogenation of the C=O bond,-12.2,-3.5